Conformers, computed (isolated molecules, atoms numbered as in the SMILES, hydrogens last, machine-learned potential, ±0.1 kcal/mol)

**NN[C@@H]1C[C@@](F)(Cl)[C@H](CO)[C@@](CCO)([N+](=O)[O-])O1**

| conformer | shape | relative energy (kcal/mol) |
| --- | --- | --- |
| 1 | H19-N1-N2-C3 -102°; N1-N2-C3-C4 35°; C5-C8-C9-O10 -67°; C8-C9-O10-H28 175°; C8-C11-C12-C13 177°; N2 on C3 equatorial; F6 on C5 equatorial; Cl7 on C5 axial; C9 on C8 axial; C12 on C11 equatorial; N15 on C11 axial; hydrogen bond O14-H···O18 2.04 Å | 0.00 |
| 2 | H19-N1-N2-C3 29°; N1-N2-C3-C4 69°; C5-C8-C9-O10 88°; C8-C9-O10-H28 -71°; C8-C11-C12-C13 -171° | 0.32 |
| 3 | H19-N1-N2-C3 78°; N1-N2-C3-C4 48°; C5-C8-C9-O10 -68°; C8-C9-O10-H28 173°; C8-C11-C12-C13 179°; N2 on C3 equatorial; F6 on C5 equatorial; Cl7 on C5 axial; C9 on C8 axial; C12 on C11 equatorial; N15 on C11 axial; hydrogen bond O14-H···O17 2.25 Å | 1.38 |
| 4 | H19-N1-N2-C3 87°; N1-N2-C3-C4 -79°; C5-C8-C9-O10 -67°; C8-C9-O10-H28 174°; C8-C11-C12-C13 174°; N2 on C3 equatorial; F6 on C5 equatorial; Cl7 on C5 axial; C9 on C8 axial; C12 on C11 equatorial; N15 on C11 axial | 2.21 |
| 5 | H19-N1-N2-C3 87°; N1-N2-C3-C4 -79°; C5-C8-C9-O10 -68°; C8-C9-O10-H28 175°; C8-C11-C12-C13 70°; N2 on C3 equatorial; F6 on C5 equatorial; Cl7 on C5 axial; C9 on C8 axial; C12 on C11 equatorial; N15 on C11 axial | 2.58 |

**NN[C@@H]1C[C@](F)(Cl)[C@@H](CO)[C@@](CCO)([N+](=O)[O-])O1**

| conformer | shape | relative energy (kcal/mol) |
| --- | --- | --- |
| 1 | H19-N1-N2-C3 -30°; N1-N2-C3-C4 -178°; C5-C8-C9-O10 -99°; C8-C9-O10-H28 68°; C8-C11-C12-C13 -69°; N2 on C3 equatorial; F6 on C5 axial; Cl7 on C5 equatorial; C9 on C8 equatorial; C12 on C11 equatorial; N15 on C11 axial | 0.00 |
| 2 | H19-N1-N2-C3 -91°; N1-N2-C3-C4 69°; C5-C8-C9-O10 178°; C8-C9-O10-H28 -87°; C8-C11-C12-C13 -42°; N2 on C3 equatorial; F6 on C5 axial; Cl7 on C5 equatorial; C9 on C8 equatorial; C12 on C11 equatorial; N15 on C11 axial; hydrogen bond O10-H···O17 2.10 Å | 0.51 |
| 3 | H19-N1-N2-C3 159°; N1-N2-C3-C4 -172°; C5-C8-C9-O10 -101°; C8-C9-O10-H28 68°; C8-C11-C12-C13 -69°; N2 on C3 equatorial; F6 on C5 axial; Cl7 on C5 equatorial; C9 on C8 equatorial; C12 on C11 equatorial; N15 on C11 axial | 1.57 |
| 4 | H19-N1-N2-C3 -89°; N1-N2-C3-C4 66°; C5-C8-C9-O10 -163°; C8-C9-O10-H28 -174°; C8-C11-C12-C13 -178°; N2 on C3 equatorial; F6 on C5 axial; Cl7 on C5 equatorial; C9 on C8 equatorial; C12 on C11 equatorial; N15 on C11 axial; hydrogen bond O14-H···O18 2.08 Å | 1.95 |
| 5 | H19-N1-N2-C3 86°; N1-N2-C3-C4 62°; C5-C8-C9-O10 42°; C8-C9-O10-H28 69°; C8-C11-C12-C13 -177°; N2 on C3 equatorial; F6 on C5 axial; Cl7 on C5 equatorial; C9 on C8 equatorial; C12 on C11 equatorial; N15 on C11 axial; hydrogen bond O10-H···O16 1.98 Å | 2.53 |

**NN[C@@H]1C[C@@H](F)Cc2c(C(=O)[C@]34CCN[C@@H]3NC4)cccc21**

| conformer | shape | relative energy (kcal/mol) |
| --- | --- | --- |
| 1 | H23-N1-N2-C3 -87°; N1-N2-C3-C4 -71°; C8-C9-C10-O11 63°; C9-C10-C12-C13 -140°; hydrogen bond N15-H···O11 2.21 Å | 0.00 |
| 2 | H23-N1-N2-C3 -84°; N1-N2-C3-C4 -169°; C8-C9-C10-O11 72°; C9-C10-C12-C13 -167° | 0.98 |
| 3 | H23-N1-N2-C3 34°; N1-N2-C3-C4 -58°; C8-C9-C10-O11 73°; C9-C10-C12-C13 -167° | 1.23 |
| 4 | H23-N1-N2-C3 31°; N1-N2-C3-C4 76°; C8-C9-C10-O11 -77°; C9-C10-C12-C13 37° | 1.85 |
| 5 | H23-N1-N2-C3 -154°; N1-N2-C3-C4 -60°; C8-C9-C10-O11 -42°; C9-C10-C12-C13 -50°; hydrogen bond N17-H···O11 2.12 Å | 2.51 |